Conformers, calculated (gas phase, atoms numbered as in the SMILES, hydrogens last, machine-learned potential, ±0.1 kcal/mol)

C[C@@H](O)[C@@H](F)n1nnc2c1[C@@H](C(=O)O)SCC2:

conformer: shape | ΔE (kcal/mol)
- 1: C1-C2-O3-H22 -173°; C1-C2-C4-F5 -170°; C2-C4-N6-N7 114°; C10-C11-C12-O13 28°; C11-C12-O14-H25 -177° | 0.00
- 2: C1-C2-O3-H22 -165°; C1-C2-C4-F5 64°; C2-C4-N6-N7 -20°; C10-C11-C12-O13 -134°; C11-C12-O14-H25 179°; hydrogen bond O3-H···N7 2.25 Å | 0.25
- 3: C1-C2-O3-H22 -169°; C1-C2-C4-F5 -178°; C2-C4-N6-N7 99°; C10-C11-C12-O13 -137°; C11-C12-O14-H25 -179° | 1.10
- 4: C1-C2-O3-H22 51°; C1-C2-C4-F5 -58°; C2-C4-N6-N7 51°; C10-C11-C12-O13 28°; C11-C12-O14-H25 -175° | 3.03
- 5: C1-C2-O3-H22 172°; C1-C2-C4-F5 49°; C2-C4-N6-N7 69°; C10-C11-C12-O13 -28°; C11-C12-O14-H25 -10°; hydrogen bond O3-H···N7 2.15 Å | 3.71

C[C@@H](O)[C@H](F)n1nnc2c1[C@@H](C(=O)O)SCC2:

- 1: C1-C2-O3-H22 -177°; C1-C2-C4-F5 -176°; C2-C4-N6-N7 36°; C10-C11-C12-O13 27°; C11-C12-O14-H25 -176° | 0.00
- 2: C1-C2-O3-H22 -178°; C1-C2-C4-F5 -63°; C2-C4-N6-N7 22°; C10-C11-C12-O13 -124°; C11-C12-O14-H25 178°; hydrogen bond O3-H···N7 2.04 Å | 0.43
- 3: C1-C2-O3-H22 64°; C1-C2-C4-F5 61°; C2-C4-N6-N7 -31°; C10-C11-C12-O13 16°; C11-C12-O14-H25 -178°; hydrogen bond O3-H···N7 2.08 Å | 0.43
- 4: C1-C2-O3-H22 76°; C1-C2-C4-F5 67°; C2-C4-N6-N7 -71°; C10-C11-C12-O13 -147°; C11-C12-O14-H25 177°; hydrogen bond O3-H···N7 2.16 Å | 2.42
- 5: C1-C2-O3-H22 -61°; C1-C2-C4-F5 178°; C2-C4-N6-N7 38°; C10-C11-C12-O13 -39°; C11-C12-O14-H25 -5° | 2.96